## Effects of one substituent (computed, gas phase, 298.15 K, ±2 kJ/mol)

### Bond dissociation enthalpy

substituent,molecule,product,bond dissociation enthalpy (kJ/mol)
dimethylamino,CN(C)c1ccc(C(F)(F)F)[nH]1,CN(C)C1=CC=C(C(F)(F)F)[N]1 + [H],321
acetamido,CC(=O)Nc1ccc(C(F)(F)F)[nH]1,CC(=O)NC1=CC=C(C(F)(F)F)[N]1 + [H],365
4-cyanophenyl,N#Cc1ccc(-c2ccc(C(F)(F)F)[nH]2)cc1,N#Cc1ccc(C2=CC=C(C(F)(F)F)[N]2)cc1 + [H],377
bromo,FC(F)(F)c1ccc(Br)[nH]1,FC(F)(F)C1=CC=C(Br)[N]1 + [H],386
ethyl,CCc1ccc(C(F)(F)F)[nH]1,CCC1=CC=C(C(F)(F)F)[N]1 + [H],393
2-oxopropyl,CC(=O)Cc1ccc(C(F)(F)F)[nH]1,CC(=O)CC1=CC=C(C(F)(F)F)[N]1 + [H],400
carbamoyl,NC(=O)c1ccc(C(F)(F)F)[nH]1,NC(=O)C1=CC=C(C(F)(F)F)[N]1 + [H],404
nitro,O=[N+]([O-])c1ccc(C(F)(F)F)[nH]1,O=[N+]([O-])C1=CC=C(C(F)(F)F)[N]1 + [H],424

### Deprotonation enthalpy

substituent,molecule,product,deprotonation enthalpy (kJ/mol)
carboxymethyl,CC(=O)CNC(=O)NCC(=O)O,CC(=O)C[N-]C(=O)NCC(=O)O,1397
formyl,CC(=O)CNC(=O)NC=O,CC(=O)C[N-]C(=O)NC=O,1416
2-hydroxyethyl,CC(=O)CNC(=O)NCCO,CC(=O)C[N-]C(=O)NCCO,1450
hydroxymethyl,CC(=O)CNC(=O)NCO,CC(=O)C[N-]C(=O)NCO,1453
methoxymethyl,COCNC(=O)NCC(C)=O,COCNC(=O)[N-]CC(C)=O,1456
aminomethyl,CC(=O)CNC(=O)NCN,CC(=O)C[N-]C(=O)NCN,1457
tert-butyl,CC(=O)CNC(=O)NC(C)(C)C,CC(=O)C[N-]C(=O)NC(C)(C)C,1472
H,CC(=O)CNC(N)=O,CC(=O)C[N-]C(N)=O,1475